Computed acidities of COCOC(=O)CF (isolated molecules, 298.15 K, machine-learned potential, ±0.02 eV):

{"ion_formed": "COCOC(=O)[CH-]F", "atom": "C", "deprotonation_enthalpy_ev": 15.769}